Geometry (calculated, gas phase, Å, at the energy minimum):

C=C[C@H](CF)OC(=O)CSC, C7H11FO2S:

Rotational constants (GHz): 1.468, 0.534, 0.459

22
C7H11FO2S
H 2.05 -1.50 1.44
H -0.84 -0.89 -1.69
H -2.24 -2.36 0.59
H 2.33 3.04 1.74
H 1.68 2.29 0.27
C -2.03 -2.19 -0.47
H -2.62 2.20 -0.75
C -1.92 0.27 -0.26
C 2.38 2.17 1.09
O -0.04 -1.13 0.20
C 2.14 -0.57 0.89
C 1.06 -0.45 -0.15
H -2.96 -2.09 -1.03
H -1.65 1.32 -2.06
C -1.18 -0.96 -0.65
O 1.16 0.20 -1.16
F -1.36 -3.30 -0.95
H -2.33 0.29 0.75
H 3.11 -0.49 0.42
C -2.08 1.32 -1.06
S 1.94 0.75 2.12
H 3.39 2.07 0.71

CC[C@H]1CC[C@]23CCCO[C@]2(CCO)CCC[C@H]13, C16H28O2:

Rotational constants (GHz): 0.757, 0.312, 0.267

46
C16H28O2
H 2.19 0.59 2.64
C 0.13 0.21 -1.52
H -1.62 0.38 0.85
H 0.35 1.93 -2.80
C 0.95 -2.48 -0.84
C 1.46 -0.00 2.08
C 0.02 -1.68 0.09
H -1.02 -1.89 -0.14
H 0.77 -0.95 4.62
H 0.08 -2.23 -2.82
C -1.59 0.37 -3.45
H 0.51 2.54 0.94
H 2.04 1.10 0.31
H -1.57 1.47 -3.49
C 0.97 -1.92 -2.26
H 0.18 -0.16 -4.03
H -1.46 -1.19 -2.01
H -1.21 2.73 1.13
H -0.30 3.60 -1.05
C -1.29 -0.12 -2.04
H 2.46 -0.59 0.21
H -1.56 2.42 -1.28
C 0.42 1.69 -1.74
C -0.57 0.69 0.90
H -2.59 0.06 -3.73
C -0.24 -0.55 4.63
H 1.58 -1.04 2.41
H 1.96 -2.47 -0.44
H 0.18 -2.02 1.11
H -0.86 -1.19 5.26
H -2.03 0.32 -1.36
C 0.01 0.47 2.32
H -0.87 -1.45 2.78
H 1.45 1.89 -1.45
O 1.11 -0.50 -2.31
C 1.70 0.10 0.57
C -0.45 2.19 0.56
C -0.54 2.54 -0.92
C -0.81 -0.46 3.22
C 0.30 -0.18 -0.03
H 0.64 -3.52 -0.89
H 0.02 1.44 2.83
H 1.84 -2.30 -2.80
H -0.20 0.44 5.09
O -0.71 -0.17 -4.42
H -1.84 -0.08 3.26

CC[C@H]1CC[C@@]23CCCO[C@]2(CCO)CCC[C@@H]13, C16H28O2:

Rotational constants (GHz): 0.775, 0.269, 0.261

46
C16H28O2
H -1.24 2.70 0.44
C 0.63 1.86 2.32
C -1.85 -0.61 1.25
C 0.46 -0.47 -2.40
H 3.57 -1.95 -3.04
C -1.04 -1.88 1.44
H -0.71 1.33 -1.93
H -2.19 2.40 2.74
H -0.07 -1.24 -2.97
H 0.37 -3.07 0.33
C -0.19 -2.14 0.22
H -1.51 -0.17 -1.51
C 0.08 0.38 -0.13
C 2.67 -2.55 -3.13
H 1.53 -1.01 0.76
C 1.88 -2.53 -1.83
H -2.45 1.61 -0.19
C 0.79 -1.00 -0.04
H -2.46 -0.41 2.13
H -1.71 -2.72 1.63
H 2.49 -2.97 -1.03
H 2.07 -2.14 -3.95
H 1.89 1.34 -0.83
H 0.96 0.16 -3.12
H -4.00 3.74 2.10
H 2.96 -3.56 -3.41
C 1.12 1.52 -0.08
H 0.99 -3.17 -1.93
H 2.39 2.57 1.31
C -0.54 0.33 -1.54
C 1.46 -1.13 -1.42
H 1.02 1.85 3.34
H -0.40 -1.77 2.32
H -2.53 -0.73 0.40
C -0.96 0.62 1.00
C -2.77 2.25 1.82
H 2.37 -0.53 -1.41
H -0.84 -2.28 -0.65
H -3.52 1.48 2.02
C 1.73 1.70 1.29
O -3.40 3.46 1.41
H 2.34 0.83 1.56
O -0.29 0.78 2.26
C -1.85 1.83 0.69
H 0.11 2.82 2.17
H 0.63 2.45 -0.37

C=C[C@H](Cc1n[nH]c(Br)n1)Cc1cccc(C)c1C(=O)OC, C16H18BrN3O2:

Rotational constants (GHz): 0.305, 0.204, 0.186

40
C16H18BrN3O2
H -3.66 -1.39 2.15
Br 0.43 0.63 4.15
H -0.46 3.37 0.78
C 0.34 -0.20 -2.09
C -0.43 -2.39 -1.18
N 1.57 0.51 1.55
H -2.23 3.38 0.91
C 2.46 -0.27 -0.65
H 2.88 2.95 -3.69
C 1.12 -0.12 2.60
C 2.28 1.23 -2.63
N 1.74 -1.72 1.22
H -2.42 -0.24 2.65
C -2.98 -0.62 1.80
C -2.06 -1.20 0.76
C 2.32 2.54 -2.86
O -1.32 1.53 1.19
H -1.11 -4.26 -0.38
H 0.21 -2.85 -1.92
C -1.16 -3.18 -0.31
H 2.80 0.55 -3.29
N 1.22 -1.45 2.44
H -1.22 3.16 2.38
O -1.50 1.81 -1.02
C 1.51 0.60 -1.50
C -1.31 -0.41 -0.13
H -0.30 0.50 -2.63
C -1.40 1.08 -0.07
H -2.57 -3.20 1.31
H -3.57 0.20 1.41
C -1.98 -2.59 0.65
C -0.49 -1.00 -1.12
H 2.66 -1.22 -1.13
H 3.41 0.26 -0.55
H 0.92 -2.19 3.06
H 1.80 3.24 -2.22
H 0.74 -0.90 -2.82
H 1.13 1.40 -0.87
C 1.93 -0.52 0.72
C -1.31 2.96 1.31